Enthalpies of isomers, calculated (isolated molecules, 298.15 K)

C5H9BO6S2 (±0.2 kcal/mol):

isomer: relative enthalpy (kcal/mol)
CS(=O)(=O)[C@@H]1[C@@H](SC(=O)O)[C@@H]1B(O)O: 0.0
CS(=O)(=O)[C@@H]1[C@@H](SC(=O)O)[C@H]1B(O)O: 2.2
CS(=O)(=O)[C@@H]1[C@H](SC(=O)O)[C@H]1B(O)O: 5.1
CS(=O)(=O)[C@@H]1[C@H](SC(=O)O)[C@@H]1B(O)O: 5.6

C12H16N2 (±0.2 kcal/mol):

c1ncc2c(n1)C[C@@H]1CCCC[C@H]1C2: 0.0
c1ncc2c(n1)C[C@@H]1CCCC[C@@H]1C2: 2.3

C12H12O (±0.2 kcal/mol):

C#CC/C=C/[C@@H](O)c1ccccc1: 0.0
C#CC/C=C\[C@@H](O)c1ccccc1: 1.8

C8H10N2O3 (±0.2 kcal/mol):

C=C/C=C(\C(N)=O)C(=O)NC(C)=O: 0.0
C=C/C=C(/C(N)=O)C(=O)NC(C)=O: 0.0

C11H22N2 (±0.2 kcal/mol):

C=C[C@@H](N/C=C/C(C)(C)C)N(C)C: 0.0
C=C[C@@H](N/C=C\C(C)(C)C)N(C)C: 1.1

C9H14OS (±0.5 kcal/mol):

O=C[C@@H]1CS[C@@H]2CCC[C@H]2C1: 0.0
C=C[C@@H]1COC[C@H]2SCC[C@@H]12: 17.7
CC#CC1(OC)CCSCC1: 42.5
C#C[C@@H]1SCCC[C@H]1OCC: 45.8

C10H13NOS (±0.6 kcal/mol):

CSc1cccc(CCC(N)=O)c1: 0.0
O=C(CCc1ccccc1)NCS: 4.2
CC(=O)Nc1ccc(C2CCC2)s1: 28.2
CO/C(CS)=N/Cc1ccccc1: 31.4
COc1ccc(C(=N)CSC)cc1: 32.6

C17H32OS2 (±0.3 kcal/mol):

CSCC(C)(C)[C@@](O)(C1CCCCCC1)[C@@H]1CCSC1: 0.0
CSCC(C)(C)[C@@](O)(C1CCCCCC1)[C@H]1CCSC1: 0.8